# Computed vibrations of COC[C@H]1CC[C@H]1[C@H]1CO1, C8H14O2 (isolated molecules, harmonic)

Frequencies (harmonic, cm-1): 56, 89, 105, 114, 180, 196, 243, 248, 328, 384, 410, 497, 581, 690, 749, 788, 850, 899, 913, 946, 970, 979, 992, 1022, 1068, 1099, 1122, 1132, 1152, 1164, 1182, 1184, 1195, 1217, 1237, 1244, 1256, 1273, 1276, 1297, 1304, 1358, 1373, 1433, 1442, 1478, 1482, 1499, 1501, 1514, 1531, 1535, 2973, 2994, 3011, 3048, 3065, 3068, 3073, 3080, 3112, 3122, 3135, 3137, 3137, 3204
Zero-point energy: 132.9 kcal/mol
Entropy at 298.15 K (vibrations below 60 cm^-1 counted as 60): 419.7 J/(mol K)
Rotational constants (GHz): 1.950, 0.978, 0.756